Bond lengths and angles (computed, gas phase, atoms numbered as in the SMILES, hydrogens last):

CC(C)[C@@H]1NC[C@@H](C)[C@@H](NO)O1

bond: length (Å)
- C1-C2: 1.524
- C2-C3: 1.525
- C2-C4: 1.521
- C4-N5: 1.438
- N5-C6: 1.460
- C6-C7: 1.528
- C7-C8: 1.522
- C7-C9: 1.532
- C9-N10: 1.454
- N10-O11: 1.434
- C9-O12: 1.410
- O12-C4: 1.436

angle: value (degrees)
- C1-C2-C3: 110.7
- C1-C2-C4: 110.2
- C3-C2-C4: 112.6
- C2-C4-N5: 112.6
- C2-C4-O12: 107.1
- N5-C4-O12: 112.7
- C4-N5-C6: 110.3
- N5-C6-C7: 112.5
- C6-C7-C8: 112.1
- C6-C7-C9: 110.1
- C8-C7-C9: 113.5
- C7-C9-N10: 110.9
- C7-C9-O12: 111.0
- N10-C9-O12: 109.3

C[Si](C)(C)c1cncs1

bond: length (Å)
- C1-Si2: 1.864
- Si2-C3: 1.864
- Si2-C4: 1.864
- Si2-C5: 1.866
- C5:C6: 1.373
- C6:N7: 1.373
- N7:C8: 1.302
- C8:S9: 1.718
- S9:C5: 1.720

angle: value (degrees)
- C1-Si2-C3: 110.9
- C1-Si2-C4: 110.8
- C1-Si2-C5: 107.3
- C3-Si2-C4: 109.6
- C3-Si2-C5: 109.1
- C4-Si2-C5: 109.1
- Si2-C5-C6: 128.6
- Si2-C5-S9: 123.9
- C6-C5-S9: 107.5
- C5-C6-N7: 117.4
- C6-N7-C8: 109.6
- N7-C8-S9: 115.0
- C8-S9-C5: 90.5

COC(=O)C1=CCC[C@@H]1c1ccco1

bond: length (Å)
- C1-O2: 1.431
- O2-C3: 1.343
- C3=O4: 1.207
- C3-C5: 1.476
- C5=C6: 1.337
- C6-C7: 1.501
- C7-C8: 1.538
- C8-C9: 1.548
- C9-C10: 1.491
- C10:C11: 1.358
- C11:C12: 1.434
- C12:C13: 1.353
- C13:O14: 1.362
- C9-C5: 1.511
- O14:C10: 1.363

angle: value (degrees)
- C1-O2-C3: 114.4
- O2-C3-O4: 123.5
- O2-C3-C5: 111.3
- O4-C3-C5: 125.2
- C3-C5-C6: 123.3
- C3-C5-C9: 124.8
- C6-C5-C9: 111.7
- C5-C6-C7: 111.6
- C6-C7-C8: 102.8
- C7-C8-C9: 105.0
- C8-C9-C10: 112.4
- C8-C9-C5: 101.8
- C10-C9-C5: 110.3
- C9-C10-C11: 133.6

C#CN(/C=N\O[C@@H](C)C(F)(F)F)C(=O)c1cnc(OC=C)s1

bond: length (Å)
- C1#C2: 1.203
- C2-N3: 1.355
- N3-C4: 1.413
- C4=N5: 1.274
- N5-O6: 1.389
- O6-C7: 1.421
- C7-C8: 1.511
- C7-C9: 1.518
- C9-F10: 1.333
- C9-F11: 1.333
- C9-F12: 1.338
- N3-C13: 1.409
- C13=O14: 1.212
- C13-C15: 1.470
- C15:C16: 1.370
- C16:N17: 1.365
- N17:C18: 1.299
- C18-O19: 1.335
- O19-C20: 1.386
- C20=C21: 1.324
- C18:S22: 1.725
- S22:C15: 1.740

angle: value (degrees)
- C1-C2-N3: 177.5
- C2-N3-C4: 120.0
- C2-N3-C13: 123.3
- C4-N3-C13: 115.5
- N3-C4-N5: 127.2
- C4-N5-O6: 112.5
- N5-O6-C7: 108.4
- O6-C7-C8: 112.0
- O6-C7-C9: 104.5
- C8-C7-C9: 112.4
- C7-C9-F10: 112.2
- C7-C9-F11: 111.8
- C7-C9-F12: 109.8
- F10-C9-F11: 107.6

C=C[C@@H](CO)C[C@H](C=C)[Si](C)(C)C

bond: length (Å)
- C1=C2: 1.334
- C2-C3: 1.498
- C3-C4: 1.527
- C4-O5: 1.414
- C3-C6: 1.533
- C6-C7: 1.536
- C7-C8: 1.495
- C8=C9: 1.334
- C7-Si10: 1.896
- Si10-C11: 1.870
- Si10-C12: 1.869
- Si10-C13: 1.866

angle: value (degrees)
- C1-C2-C3: 124.8
- C2-C3-C4: 109.3
- C2-C3-C6: 110.2
- C4-C3-C6: 111.4
- C3-C4-O5: 112.5
- C3-C6-C7: 114.7
- C6-C7-C8: 111.6
- C6-C7-Si10: 111.8
- C8-C7-Si10: 109.8
- C7-C8-C9: 125.6
- C7-Si10-C11: 109.1
- C7-Si10-C12: 109.8
- C7-Si10-C13: 108.6
- C11-Si10-C12: 109.7

O/N=C/[C@@H]1CCC(O)(O)N1

bond: length (Å)
- O1-N2: 1.402
- N2=C3: 1.272
- C3-C4: 1.490
- C4-C5: 1.532
- C5-C6: 1.522
- C6-C7: 1.524
- C7-O8: 1.405
- C7-O9: 1.407
- C7-N10: 1.447
- N10-C4: 1.470

angle: value (degrees)
- O1-N2-C3: 110.7
- N2-C3-C4: 119.4
- C3-C4-C5: 113.4
- C3-C4-N10: 110.6
- C5-C4-N10: 103.0
- C4-C5-C6: 102.0
- C5-C6-C7: 102.0
- C6-C7-O8: 114.8
- C6-C7-O9: 107.9
- C6-C7-N10: 106.0
- O8-C7-O9: 109.5
- O8-C7-N10: 107.6
- O9-C7-N10: 111.0
- C7-N10-C4: 110.0